Calculated positions (Å), a relaxed molecule. Atoms in the order of the SMILES, hydrogens last

CS[C@@H]1C(=O)NC(=O)[C@H]1[S@@](C)=O

Double bonds: C4=O5, C7=O8, S10=O12

atom  x (Å)   y (Å)   z (Å)
C1    -1.523  -1.622  2.823
S2    -0.424  -0.277  2.348
C3    -0.555  -0.372  0.545
C4    0.103   -1.647  0.040
O5    -0.318  -2.770  0.131
N6    1.319   -1.287  -0.513
C7    1.548   0.069   -0.562
O8    2.557   0.601   -0.951
C9    0.283   0.751   -0.068
S10   -0.670  1.428   -1.481
C11   0.531   2.617   -2.071
O12   -0.744  0.332   -2.473
H13   -1.529  -1.633  3.911
H14   -2.532  -1.433  2.461
H15   -1.161  -2.572  2.444
H16   -1.602  -0.352  0.246
H17   1.981   -1.961  -0.862
H18   0.509   1.574   0.609
H19   0.080   3.067   -2.953
H20   1.462   2.115   -2.320
H21   0.685   3.373   -1.303